Geometry and vibrations of CP(C)CC(=O)C[C@H](O)c1cccs1, C10H15O2PS, calculated (isolated molecules, Å, at the energy minimum):

Frequencies (harmonic, cm-1): 40, 45, 55, 72, 84, 123, 178, 193, 200, 202, 218, 230, 264, 283, 324, 346, 407, 462, 507, 539, 568, 580, 627, 665, 693, 708, 728, 732, 759, 762, 809, 833, 847, 865, 870, 886, 917, 939, 955, 969, 986, 1056, 1078, 1094, 1106, 1138, 1188, 1214, 1237, 1260, 1290, 1319, 1335, 1356, 1387, 1400, 1448, 1451, 1462, 1465, 1468, 1476, 1478, 1484, 1577, 1740, 3023, 3027, 3034, 3038, 3059, 3086, 3109, 3114, 3116, 3123, 3126, 3216, 3236, 3253, 3712
Zero-point energy: 612 kJ/mol
Entropy at 298.15 K (vibrations below 60 cm^-1 counted as 60): 526.1 J/(mol K)
Rotational constants (GHz): 0.743, 0.448, 0.343

29
CP(C)CC(=O)C[C@H](O)c1cccs1 C10H15O2PS
H 2.390 -2.854 -1.866
H 0.865 1.980 -0.503
C 0.872 0.219 3.745
H -0.233 2.371 1.880
H 0.301 1.893 -2.911
H 1.620 -0.484 4.109
H -1.368 1.053 2.303
H -1.557 -1.238 -2.702
H -0.109 -0.085 4.111
C -0.552 1.353 1.645
C 0.178 -1.364 1.536
H -0.099 -3.429 -2.487
H -2.179 1.036 -1.980
H 1.115 1.203 4.144
H 0.867 -2.149 1.849
C 0.200 -0.110 -2.201
C -0.510 -1.251 -2.445
H -0.775 -1.497 2.049
C 0.280 -2.430 -2.332
C 1.578 -2.161 -2.009
C -0.304 1.314 -2.212
C -1.023 1.280 0.225
O -1.626 1.388 -2.691
C -0.177 1.963 -0.830
H 0.022 -1.465 0.462
H -0.516 3.001 -0.896
P 0.939 0.261 1.911
O -2.043 0.681 -0.068
S 1.844 -0.477 -1.838